Conformers (calculated, gas phase, atoms numbered as in the SMILES, hydrogens last, machine-learned potential, ±0.1 kcal/mol)

C#CC[C@@H]1C[C@@H]1/C=C\O:

| conformer | shape | relative energy (kcal/mol) |
| --- | --- | --- |
| 1 | C2-C3-C4-C5 154°; C5-C6-C7-C8 54°; C7-C8-O9-H19 -1° | 0.00 |
| 2 | C2-C3-C4-C5 157°; C5-C6-C7-C8 -155°; C7-C8-O9-H19 19° | 0.33 |
| 3 | C2-C3-C4-C5 -83°; C5-C6-C7-C8 52°; C7-C8-O9-H19 -1° | 0.45 |
| 4 | C2-C3-C4-C5 -84°; C5-C6-C7-C8 -144°; C7-C8-O9-H19 2° | 0.97 |

C#CC[C@@H]1C[C@H]1/C=C/O:

| conformer | shape | relative energy (kcal/mol) |
| --- | --- | --- |
| 1 | C2-C3-C4-C5 35°; C5-C6-C7-C8 -27°; C7-C8-O9-H19 1° | 0.00 |
| 2 | C2-C3-C4-C5 152°; C5-C6-C7-C8 -29°; C7-C8-O9-H19 1° | 0.12 |
| 3 | C2-C3-C4-C5 155°; C5-C6-C7-C8 106°; C7-C8-O9-H19 -1° | 0.24 |
| 4 | C2-C3-C4-C5 36°; C5-C6-C7-C8 101°; C7-C8-O9-H19 0° | 0.24 |
| 5 | C2-C3-C4-C5 -83°; C5-C6-C7-C8 -29°; C7-C8-O9-H19 0° | 0.37 |

C#CC[C@@H]1C[C@@H]1/C=C\S(C)(=O)=O:

| conformer | shape | relative energy (kcal/mol) |
| --- | --- | --- |
| 1 | C2-C3-C4-C5 150°; C5-C6-C7-C8 162°; C7-C8-S9-C10 74° | 0.00 |
| 2 | C2-C3-C4-C5 146°; C5-C6-C7-C8 139°; C7-C8-S9-C10 -84° | 1.11 |
| 3 | C2-C3-C4-C5 13°; C5-C6-C7-C8 157°; C7-C8-S9-C10 79° | 1.15 |
| 4 | C2-C3-C4-C5 -89°; C5-C6-C7-C8 156°; C7-C8-S9-C10 76° | 1.25 |

C#CC[C@@H]1C[C@H]1/C=C/S(C)(=O)=O:

| conformer | shape | relative energy (kcal/mol) |
| --- | --- | --- |
| 1 | C2-C3-C4-C5 34°; C5-C6-C7-C8 -1°; C7-C8-S9-C10 113° | 0.00 |
| 2 | C2-C3-C4-C5 154°; C5-C6-C7-C8 77°; C7-C8-S9-C10 -114° | 0.81 |
| 3 | C2-C3-C4-C5 152°; C5-C6-C7-C8 14°; C7-C8-S9-C10 115° | 0.83 |

C#CC[C@@H]1C[C@@H]1/C=C/SC:

| conformer | shape | relative energy (kcal/mol) |
| --- | --- | --- |
| 1 | C2-C3-C4-C5 -88°; C5-C6-C7-C8 151°; C7-C8-S9-C10 139° | 0.00 |
| 2 | C2-C3-C4-C5 -82°; C5-C6-C7-C8 26°; C7-C8-S9-C10 147° | 0.26 |
| 3 | C2-C3-C4-C5 -81°; C5-C6-C7-C8 23°; C7-C8-S9-C10 178° | 0.55 |
| 4 | C2-C3-C4-C5 160°; C5-C6-C7-C8 -136°; C7-C8-S9-C10 -150° | 0.63 |

C#CC[C@@H]1C[C@H]1/C=C\SC:

| conformer | shape | relative energy (kcal/mol) |
| --- | --- | --- |
| 1 | C2-C3-C4-C5 -85°; C5-C6-C7-C8 -155°; C7-C8-S9-C10 150° | 0.00 |
| 2 | C2-C3-C4-C5 152°; C5-C6-C7-C8 -154°; C7-C8-S9-C10 154° | 0.17 |
| 3 | C2-C3-C4-C5 35°; C5-C6-C7-C8 128°; C7-C8-S9-C10 179° | 0.39 |
| 4 | C2-C3-C4-C5 -84°; C5-C6-C7-C8 130°; C7-C8-S9-C10 179° | 0.83 |
| 5 | C2-C3-C4-C5 35°; C5-C6-C7-C8 -76°; C7-C8-S9-C10 -179° | 1.34 |